Effects of one substituent, computed (gas phase, 298.15 K, machine-learned potential, ±0.02 eV):

Addition of hydrogen cyanide to the carbonyl group with C#N

substituent	molecule	product	reaction enthalpy (eV)
methylsulfonyl	CS(=O)(=O)C(O)CC(=O)C[N+](=O)[O-]	CS(=O)(=O)C(O)CC(O)(C#N)C[N+](=O)[O-]	-0.405
chloromethyl	O=C(CC(O)CCl)C[N+](=O)[O-]	N#CC(O)(CC(O)CCl)C[N+](=O)[O-]	-0.546
H	O=C(CCO)C[N+](=O)[O-]	N#CC(O)(CCO)C[N+](=O)[O-]	-0.514
4-chlorophenyl	O=C(CC(O)c1ccc(Cl)cc1)C[N+](=O)[O-]	N#CC(O)(CC(O)c1ccc(Cl)cc1)C[N+](=O)[O-]	-0.523
methyl	CC(O)CC(=O)C[N+](=O)[O-]	CC(O)CC(O)(C#N)C[N+](=O)[O-]	-0.499
hydroxymethyl	O=C(CC(O)CO)C[N+](=O)[O-]	N#CC(O)(CC(O)CO)C[N+](=O)[O-]	-0.520

Deprotonation enthalpy

substituent	molecule	product	deprotonation enthalpy (eV)
H	CNC(=O)C(N)C(C)C	CNC(=O)C([NH-])C(C)C	16.348
amino	CC(C)C(N)C(=O)NCN	CC(C)C([NH-])C(=O)NCN	16.228
cyclopropyl	CC(C)C(N)C(=O)NCC1CC1	CC(C)C([NH-])C(=O)NCC1CC1	16.316
benzyl	CC(C)C(N)C(=O)NCCc1ccccc1	CC(C)C([NH-])C(=O)NCCc1ccccc1	16.242
methoxy	COCNC(=O)C(N)C(C)C	COCNC(=O)C([NH-])C(C)C	16.187
aminomethyl	CC(C)C(N)C(=O)NCCN	CC(C)C([NH-])C(=O)NCCN	16.227
isopropyl	CC(C)CNC(=O)C(N)C(C)C	CC(C)CNC(=O)C([NH-])C(C)C	16.272
vinyl	C=CCNC(=O)C(N)C(C)C	C=CCNC(=O)C([NH-])C(C)C	16.232

substituent	molecule	product	deprotonation enthalpy (eV)
carbamoyl	CC(C)(C)CNC(=O)OCC(N)=O	CC(C)(C)CNC(=O)O[CH-]C(N)=O	16.198
carboxy	CC(C)(C)CNC(=O)OCC(=O)O	CC(C)(C)CNC(=O)O[CH-]C(=O)O	15.491
formyl	CC(C)(C)CNC(=O)OCC=O	CC(C)(C)CNC(=O)O[CH-]C=O	15.598
cyano	CC(C)(C)CNC(=O)OCC#N	CC(C)(C)CNC(=O)O[CH-]C#N	15.969
methylsulfonyl	CC(C)(C)CNC(=O)OCS(C)(=O)=O	CC(C)(C)CNC(=O)O[CH-]S(C)(=O)=O	15.836
methoxycarbonyl	COC(=O)COC(=O)NCC(C)(C)C	COC(=O)[CH-]OC(=O)NCC(C)(C)C	15.934
acetyl	CC(=O)COC(=O)NCC(C)(C)C	CC(=O)[CH-]OC(=O)NCC(C)(C)C	15.234
nitro	CC(C)(C)CNC(=O)OC[N+](=O)[O-]	CC(C)(C)CNC(=O)O[CH-][N+](=O)[O-]	15.003